Calculated positions (bohr), a relaxed molecule. Atoms in no particular order

atom x y z
C1 -3.139 1.016 -5.509
H2 1.539 -5.108 6.479
C3 0.438 0.336 -3.364
C4 -1.877 -0.670 -3.803
Br5 1.839 4.632 4.484
C6 2.603 -0.427 -1.748
H7 -1.574 4.593 -7.107
H8 3.783 3.296 -0.550
O9 0.702 2.542 -4.672
H10 4.770 0.840 1.465
C11 -1.491 2.918 -5.965
H12 4.284 -0.697 -2.912
H13 -4.084 -0.450 2.816
C14 3.207 1.519 0.311
C15 0.422 -3.740 5.476
C16 -2.370 -1.250 3.557
C17 -0.017 -0.260 3.301
H18 -5.007 0.829 -6.286
H19 2.145 -2.245 -0.895
H20 -2.592 -2.398 -3.002
H21 -0.616 2.841 0.931
C22 0.931 2.009 1.993
O23 1.717 -1.767 4.460
C24 -2.081 -3.533 4.982
H25 -3.534 -4.829 5.561

Bonds of each atom but hydrogen, with their lengths:
C1: C4 2.710, C11 2.558, H18 2.032
C3: C4 2.562, C6 2.807, O9 2.578
C4: C1 2.710, C3 2.562, H20 2.034
Br5: C22 3.730
C6: C3 2.807, H12 2.062, C14 2.897, H19 2.060
O9: C3 2.578, C11 2.573
C11: C1 2.558, H7 2.029, O9 2.573
C14: C6 2.897, H8 2.057, H10 2.058, C22 2.872
C15: H2 2.031, O23 2.569, C24 2.560
C16: H13 2.031, C17 2.566, C24 2.707
C17: C16 2.566, C22 2.785, O23 2.573
C22: Br5 3.730, C14 2.872, C17 2.785, H21 2.053
O23: C15 2.569, C17 2.573
C24: C15 2.560, C16 2.707, H25 2.031

Aromatic bonds: C1:C4, C1:C11, C3:C4, C3:O9, O9:C11, C15:O23, C15:C24, C16:C17, C16:C24, C17:O23

SMILES: Br[C@@H](CCc1ccco1)c1ccco1

Atoms in the order of the SMILES: Br5, C22, C14, C6, C3, C4, C1, C11, O9, C17, C16, C24, C15, O23